## Effects of one substituent, calculated (gas phase, 298.15 K, ±0.5 kcal/mol)

### Bond dissociation enthalpy

substituent	molecule	product	bond dissociation enthalpy (kcal/mol)
dimethylamino	CN(C)c1cc(S(C)(=O)=O)no1	CN(C)c1[c]c(S(C)(=O)=O)no1 + [H]	123.3
fluoromethyl	CS(=O)(=O)c1cc(CF)on1	CS(=O)(=O)c1[c]c(CF)on1 + [H]	123.6
H	CS(=O)(=O)c1ccon1	CS(=O)(=O)c1[c]con1 + [H]	123.6
propynyl	CC#Cc1cc(S(C)(=O)=O)no1	CC#Cc1[c]c(S(C)(=O)=O)no1 + [H]	123.8
bromo	CS(=O)(=O)c1cc(Br)on1	CS(=O)(=O)c1[c]c(Br)on1 + [H]	124.4
formyl	CS(=O)(=O)c1cc(C=O)on1	CS(=O)(=O)c1[c]c(C=O)on1 + [H]	124.6
carbamoyl	CS(=O)(=O)c1cc(C(N)=O)on1	CS(=O)(=O)c1[c]c(C(N)=O)on1 + [H]	124.8
nitro	CS(=O)(=O)c1cc([N+](=O)[O-])on1	CS(=O)(=O)c1[c]c([N+](=O)[O-])on1 + [H]	125.3

substituent	molecule	product	bond dissociation enthalpy (kcal/mol)
methylthio	CSC(O)C(=O)OCNC(C)=O	CSC(O)C([O])=O + [CH2]NC(C)=O	82.4
aminomethyl	CC(=O)NCOC(=O)C(O)CN	[CH2]NC(C)=O + NCC(O)C([O])=O	86.0
ethyl	CCC(O)C(=O)OCNC(C)=O	CCC(O)C([O])=O + [CH2]NC(C)=O	88.9
acetoxy	CC(=O)NCOC(=O)C(O)OC(C)=O	[CH2]NC(C)=O + CC(=O)OC(O)C([O])=O	89.1
methoxycarbonyl	COC(=O)C(O)C(=O)OCNC(C)=O	COC(=O)C(O)C([O])=O + [CH2]NC(C)=O	89.4
vinyl	C=CC(O)C(=O)OCNC(C)=O	C=CC(O)C([O])=O + [CH2]NC(C)=O	89.9
hydroxymethyl	CC(=O)NCOC(=O)C(O)CO	[CH2]NC(C)=O + [O]C(=O)C(O)CO	90.0
nitro	CC(=O)NCOC(=O)C(O)[N+](=O)[O-]	[CH2]NC(C)=O + [O]C(=O)C(O)[N+](=O)[O-]	91.1

### Deprotonation enthalpy

substituent	molecule	product	deprotonation enthalpy (kcal/mol)
nitro	O=C(OC[N+](=O)[O-])C(O)C1CC1	O=C(OC[N+](=O)[O-])[C-](O)C1CC1	353.4
cyano	N#CCOC(=O)C(O)C1CC1	N#CCOC(=O)[C-](O)C1CC1	356.7
chloro	O=C(OCCl)C(O)C1CC1	O=C(OCCl)[C-](O)C1CC1	357.4
trifluoromethyl	O=C(OCC(F)(F)F)C(O)C1CC1	O=C(OCC(F)(F)F)[C-](O)C1CC1	358.9
formyl	O=CCOC(=O)C(O)C1CC1	O=CCOC(=O)[C-](O)C1CC1	359.3
hydroxy	O=C(OCO)C(O)C1CC1	O=C(OCO)[C-](O)C1CC1	359.6
phenyl	O=C(OCc1ccccc1)C(O)C1CC1	O=C(OCc1ccccc1)[C-](O)C1CC1	365.4
tert-butyl	CC(C)(C)COC(=O)C(O)C1CC1	CC(C)(C)COC(=O)[C-](O)C1CC1	368.7